Effects of one substituent, calculated (gas phase, 298.15 K, from a machine-learned potential, ±0.4 kcal/mol)

Bond dissociation enthalpy

| substituent | molecule | product | bond dissociation enthalpy (kcal/mol) |
| --- | --- | --- | --- |
| hydroxymethyl | O=C(CO)C1CC1 | O=[C]CO + [CH]1CC1 | 99.0 |
| carbamoyl | NC(=O)C(=O)C1CC1 | NC(=O)[C]=O + [CH]1CC1 | 101.1 |
| H | formylcyclopropane (O=CC1CC1) | [CH]=O + [CH]1CC1 | 95.1 |
| trifluoromethyl | O=C(C1CC1)C(F)(F)F | O=[C]C(F)(F)F + [CH]1CC1 | 100.5 |
| phenyl | O=C(c1ccccc1)C1CC1 | O=[C]c1ccccc1 + [CH]1CC1 | 95.3 |
| methoxycarbonyl | COC(=O)C(=O)C1CC1 | COC(=O)[C]=O + [CH]1CC1 | 97.0 |
| isopropenyl | C=C(C)C(=O)C1CC1 | C=C(C)[C]=O + [CH]1CC1 | 94.8 |
| acetyl | CC(=O)C(=O)C1CC1 | CC(=O)[C]=O + [CH]1CC1 | 96.0 |
| trifluoromethoxy | O=C(OC(F)(F)F)C1CC1 | O=[C]OC(F)(F)F + [CH]1CC1 | 105.6 |
| benzyl | O=C(Cc1ccccc1)C1CC1 | O=[C]Cc1ccccc1 + [CH]1CC1 | 96.3 |
| 4-chlorophenyl | O=C(c1ccc(Cl)cc1)C1CC1 | O=[C]c1ccc(Cl)cc1 + [CH]1CC1 | 95.7 |
| 4-methylphenyl | Cc1ccc(C(=O)C2CC2)cc1 | Cc1ccc([C]=O)cc1 + [CH]1CC1 | 95.2 |

| substituent | molecule | product | bond dissociation enthalpy (kcal/mol) |
| --- | --- | --- | --- |
| chloromethyl | N#CCOCCCl | [CH2]C#N + [O]CCCl | 74.7 |
| mercapto | N#CCOCS | [CH2]C#N + [O]CS | 75.3 |
| ethynyl | C#CCOCC#N | C#CC[O] + [CH2]C#N | 76.5 |
| acetoxy | CC(=O)OCOCC#N | CC(=O)OC[O] + [CH2]C#N | 74.4 |
| phenyl | N#CCOCc1ccccc1 | [CH2]C#N + [O]Cc1ccccc1 | 76.3 |
| cyano | N#CCOCC#N | [CH2]C#N + N#CC[O] | 76.4 |
| cyclopropyl | N#CCOCC1CC1 | [CH2]C#N + [O]CC1CC1 | 75.4 |
| hydroxy | N#CCOCO | [CH2]C#N + [O]CO | 74.2 |
| methylthio | CSCOCC#N | CSC[O] + [CH2]C#N | 74.5 |
| H | COCC#N | C[O] + [CH2]C#N | 75.2 |
| carboxy | N#CCOCC(=O)O | [CH2]C#N + [O]CC(=O)O | 76.4 |
| aminomethyl | N#CCOCCN | [CH2]C#N + NCC[O] | 75.7 |

Proton affinity

| substituent | molecule | product | proton affinity (kcal/mol) |
| --- | --- | --- | --- |
| acetyl | CC(=O)c1ccnc([N+](=O)[O-])n1 | CC(=O)c1ccnc([N+](=O)[O-])[nH+]1 | 200.6 |
| amino | Nc1ccnc([N+](=O)[O-])n1 | Nc1ccnc([N+](=O)[O-])[nH+]1 | 207.6 |
| vinyl | C=Cc1ccnc([N+](=O)[O-])n1 | C=Cc1ccnc([N+](=O)[O-])[nH+]1 | 205.5 |
| methoxy | COc1ccnc([N+](=O)[O-])n1 | COc1ccnc([N+](=O)[O-])[nH+]1 | 202.9 |
| phenyl | O=[N+]([O-])c1nccc(-c2ccccc2)n1 | O=[N+]([O-])c1nccc(-c2ccccc2)[nH+]1 | 210.2 |
| acetamido | CC(=O)Nc1ccnc([N+](=O)[O-])n1 | CC(=O)Nc1ccnc([N+](=O)[O-])[nH+]1 | 209.1 |
| tert-butyl | CC(C)(C)c1ccnc([N+](=O)[O-])n1 | CC(C)(C)c1ccnc([N+](=O)[O-])[nH+]1 | 209.8 |
| nitro | O=[N+]([O-])c1ccnc([N+](=O)[O-])n1 | O=[N+]([O-])c1ccnc([N+](=O)[O-])[nH+]1 | 188.0 |
| 4-methoxyphenyl | COc1ccc(-c2ccnc([N+](=O)[O-])n2)cc1 | COc1ccc(-c2ccnc([N+](=O)[O-])[nH+]2)cc1 | 214.1 |
| fluoro | O=[N+]([O-])c1nccc(F)n1 | O=[N+]([O-])c1nccc(F)[nH+]1 | 190.6 |
| methylthio | CSc1ccnc([N+](=O)[O-])n1 | CSc1ccnc([N+](=O)[O-])[nH+]1 | 205.1 |
| benzyl | O=[N+]([O-])c1nccc(Cc2ccccc2)n1 | O=[N+]([O-])c1nccc(Cc2ccccc2)[nH+]1 | 211.7 |